**Conformers (calculated, isolated molecules, atoms numbered as in the SMILES, hydrogens last, ±0.004 eV)**

O=C[C@@H](O)COP(=O)(O)O

conformer  shape                                                                                                                                                   ΔE (eV)
1          O1-C2-C3-O4 -4°; C2-C3-O4-H13 7°; C2-C3-C5-O6 177°; C3-C5-O6-P7 93°; C5-O6-P7-O8 36°; hydrogen bond O4-H···O1 2.02 Å; hydrogen bond O10-H···O4 1.88 Å   0.000
2          O1-C2-C3-O4 -17°; C2-C3-O4-H13 21°; C2-C3-C5-O6 -61°; C3-C5-O6-P7 91°; C5-O6-P7-O8 0°; hydrogen bond O4-H···O1 2.11 Å; hydrogen bond O10-H···O1 2.23 Å  0.058
3          O1-C2-C3-O4 -4°; C2-C3-O4-H13 5°; C2-C3-C5-O6 -58°; C3-C5-O6-P7 107°; C5-O6-P7-O8 -34°; hydrogen bond O4-H···O1 2.03 Å                                  0.082
4          O1-C2-C3-O4 -163°; C2-C3-O4-H13 -177°; C2-C3-C5-O6 156°; C3-C5-O6-P7 75°; C5-O6-P7-O8 -55°; hydrogen bond O4-H···O8 1.83 Å                              0.089

O=P(O)(O)O[C@@H](CO)[C@H]1CO1

conformer  shape                                                                                                                                                     ΔE (eV)
1          O1-P2-O3-H12 -62°; O1-P2-O4-H13 19°; O1-P2-O5-C6 26°; P2-O5-C6-C7 77°; O5-C6-C7-O8 -56°; hydrogen bond O3-H···O8 2.01 Å                                   0.000
2          O1-P2-O3-H12 -97°; O1-P2-O4-H13 13°; O1-P2-O5-C6 176°; P2-O5-C6-C7 138°; O5-C6-C7-O8 58°; hydrogen bond O3-H···O11 1.75 Å                                 0.001
3          O1-P2-O3-H12 -16°; O1-P2-O4-H13 88°; O1-P2-O5-C6 -39°; P2-O5-C6-C7 142°; O5-C6-C7-O8 177°; hydrogen bond O4-H···O11 1.78 Å                                0.041
4          O1-P2-O3-H12 -4°; O1-P2-O4-H13 139°; O1-P2-O5-C6 156°; P2-O5-C6-C7 49°; O5-C6-C7-O8 49°; hydrogen bond O4-H···O8 1.76 Å; hydrogen bond O8-H···O11 2.00 Å  0.086
5          O1-P2-O3-H12 32°; O1-P2-O4-H13 25°; O1-P2-O5-C6 60°; P2-O5-C6-C7 -28°; O5-C6-C7-O8 -62°; hydrogen bond O8-H···O1 1.94 Å                                   0.108

O=P(O)(O)O[C@@H](CO)c1ccc(C(F)(F)F)cc1

conformer  shape                                                                                                                                                      ΔE (eV)
1          O1-P2-O3-H19 15°; O1-P2-O4-H20 47°; O1-P2-O5-C6 -85°; P2-O5-C6-C7 58°; O5-C6-C7-O8 -66°; hydrogen bond O4-H···O8 2.19 Å; hydrogen bond O8-H···O1 1.98 Å    0.000
2          O1-P2-O3-H19 -156°; O1-P2-O4-H20 -60°; O1-P2-O5-C6 22°; P2-O5-C6-C7 76°; O5-C6-C7-O8 -55°; hydrogen bond O4-H···O8 2.05 Å; hydrogen bond O8-H···O1 2.25 Å  0.000
3          O1-P2-O3-H19 15°; O1-P2-O4-H20 -84°; O1-P2-O5-C6 38°; P2-O5-C6-C7 101°; O5-C6-C7-O8 -64°; hydrogen bond O4-H···O8 1.85 Å                                   0.059
4          O1-P2-O3-H19 19°; O1-P2-O4-H20 -94°; O1-P2-O5-C6 38°; P2-O5-C6-C7 49°; O5-C6-C7-O8 50°; hydrogen bond O4-H···O8 1.85 Å                                     0.069
5          O1-P2-O3-H19 -18°; O1-P2-O4-H20 104°; O1-P2-O5-C6 -179°; P2-O5-C6-C7 110°; O5-C6-C7-O8 -66°; hydrogen bond O4-H···O8 1.79 Å                                0.083

O=P(O)(O)O[C@@H](CO)c1ccco1

conformer  shape                                                                                                                                                      ΔE (eV)
1          O1-P2-O3-H14 -164°; O1-P2-O4-H15 -62°; O1-P2-O5-C6 20°; P2-O5-C6-C7 77°; O5-C6-C7-O8 -54°; hydrogen bond O4-H···O8 2.06 Å; hydrogen bond O8-H···O1 2.25 Å  0.000
2          O1-P2-O3-H14 17°; O1-P2-O4-H15 -120°; O1-P2-O5-C6 59°; P2-O5-C6-C7 -27°; O5-C6-C7-O8 -63°; hydrogen bond O8-H···O1 1.87 Å                                  0.040
3          O1-P2-O3-H14 19°; O1-P2-O4-H15 -117°; O1-P2-O5-C6 48°; P2-O5-C6-C7 -77°; O5-C6-C7-O8 81°; hydrogen bond O8-H···O1 1.82 Å                                   0.051
4          O1-P2-O3-H14 -17°; O1-P2-O4-H15 -9°; O1-P2-O5-C6 -70°; P2-O5-C6-C7 73°; O5-C6-C7-O8 -75°; hydrogen bond O8-H···O1 1.90 Å                                   0.057
5          O1-P2-O3-H14 -86°; O1-P2-O4-H15 -172°; O1-P2-O5-C6 52°; P2-O5-C6-C7 -35°; O5-C6-C7-O8 -57°; hydrogen bond O8-H···O1 1.91 Å                                 0.090

O=P(O)(O)O[C@@H](F)CO

conformer  shape                                                                                                                        ΔE (eV)
1          O1-P2-O3-H10 63°; O1-P2-O4-H11 -24°; O1-P2-O5-C6 -21°; P2-O5-C6-F7 163°; O5-C6-C8-O9 54°; hydrogen bond O3-H···O9 2.07 Å     0.000
2          O1-P2-O3-H10 62°; O1-P2-O4-H11 164°; O1-P2-O5-C6 -20°; P2-O5-C6-F7 163°; O5-C6-C8-O9 54°; hydrogen bond O3-H···O9 2.08 Å     0.025
3          O1-P2-O3-H10 173°; O1-P2-O4-H11 12°; O1-P2-O5-C6 67°; P2-O5-C6-F7 168°; O5-C6-C8-O9 77°; hydrogen bond O9-H···O1 1.91 Å      0.062
4          O1-P2-O3-H10 165°; O1-P2-O4-H11 82°; O1-P2-O5-C6 -34°; P2-O5-C6-F7 -164°; O5-C6-C8-O9 -48°; hydrogen bond O4-H···O9 1.88 Å   0.091
5          O1-P2-O3-H10 -176°; O1-P2-O4-H11 -34°; O1-P2-O5-C6 170°; P2-O5-C6-F7 -67°; O5-C6-C8-O9 -66°; hydrogen bond O3-H···O9 1.79 Å  0.128

O=P(O)(O)O[C@@H](S)CO

conformer  shape                                                                                                                       ΔE (eV)
1          O1-P2-O3-H10 -27°; O1-P2-O4-H11 63°; O1-P2-O5-C6 -21°; P2-O5-C6-S7 158°; O5-C6-S7-H13 68°; hydrogen bond O4-H···O9 2.06 Å   0.000
2          O1-P2-O3-H10 169°; O1-P2-O4-H11 8°; O1-P2-O5-C6 73°; P2-O5-C6-S7 164°; O5-C6-S7-H13 74°; hydrogen bond O9-H···O1 1.90 Å     0.092
3          O1-P2-O3-H10 81°; O1-P2-O4-H11 -20°; O1-P2-O5-C6 -32°; P2-O5-C6-S7 137°; O5-C6-S7-H13 64°; hydrogen bond O3-H···O9 1.90 Å   0.098
4          O1-P2-O3-H10 -82°; O1-P2-O4-H11 -164°; O1-P2-O5-C6 32°; P2-O5-C6-S7 -79°; O5-C6-S7-H13 64°; hydrogen bond O3-H···O9 1.86 Å  0.102
5          O1-P2-O3-H10 -3°; O1-P2-O4-H11 172°; O1-P2-O5-C6 65°; P2-O5-C6-S7 152°; O5-C6-S7-H13 71°; hydrogen bond O9-H···O1 1.89 Å    0.154